**Calculated enthalpies of homolysis (isolated molecules, 298.15 K, some bonds left out, from a machine-learned potential, ±0.6 kcal/mol)**

Cc1cc(N(C)C)ccc1B(O)O:

{"bond": "B-O", "radicals_formed": "Cc1cc(N(C)C)ccc1[B]O + hydroxyl radical ([OH])", "enthalpy_of_homolysis_kcal_per_mol": 146.9}
{"bond": "C-B", "radicals_formed": "Cc1[c]ccc(N(C)C)c1 + O[B]O", "enthalpy_of_homolysis_kcal_per_mol": 118.1}
{"bond": "O-H", "radicals_formed": "Cc1cc(N(C)C)ccc1B([O])O + hydrogen atom ([H])", "enthalpy_of_homolysis_kcal_per_mol": 112.9}
{"bond": "C-H", "radicals_formed": "Cc1cc(N(C)C)c[c]c1B(O)O + hydrogen atom ([H])", "enthalpy_of_homolysis_kcal_per_mol": 112.0}
{"bond": "C-H", "radicals_formed": "Cc1cc(N(C)C)[c]cc1B(O)O + hydrogen atom ([H])", "enthalpy_of_homolysis_kcal_per_mol": 111.2}
{"bond": "C-H", "radicals_formed": "Cc1[c]c(N(C)C)ccc1B(O)O + hydrogen atom ([H])", "enthalpy_of_homolysis_kcal_per_mol": 110.8}
{"bond": "C-C", "radicals_formed": "methyl radical ([CH3]) + CN(C)c1c[c]c(B(O)O)cc1", "enthalpy_of_homolysis_kcal_per_mol": 98.8}
{"bond": "C-N", "radicals_formed": "Cc1c[c]ccc1B(O)O + C[N]C", "enthalpy_of_homolysis_kcal_per_mol": 95.5}
{"bond": "C-H", "radicals_formed": "[CH2]c1cc(N(C)C)ccc1B(O)O + hydrogen atom ([H])", "enthalpy_of_homolysis_kcal_per_mol": 90.0}
{"bond": "C-H", "radicals_formed": "[CH2]N(C)c1ccc(B(O)O)c(C)c1 + hydrogen atom ([H])", "enthalpy_of_homolysis_kcal_per_mol": 90.0}
{"bond": "C-N", "radicals_formed": "C[N]c1ccc(B(O)O)c(C)c1 + methyl radical ([CH3])", "enthalpy_of_homolysis_kcal_per_mol": 70.4}

Cc1cc(N(C)C)nc(C(C)C)n1:

{"bond": "C-H", "radicals_formed": "Cc1[c]c(N(C)C)nc(C(C)C)n1 + hydrogen atom ([H])", "enthalpy_of_homolysis_kcal_per_mol": 112.3}
{"bond": "C-H", "radicals_formed": "[CH2]C(C)c1nc(C)cc(N(C)C)n1 + hydrogen atom ([H])", "enthalpy_of_homolysis_kcal_per_mol": 102.2}
{"bond": "C-C", "radicals_formed": "methyl radical ([CH3]) + CC(C)c1n[c]cc(N(C)C)n1", "enthalpy_of_homolysis_kcal_per_mol": 100.0}
{"bond": "C-C", "radicals_formed": "Cc1cc(N(C)C)n[c]n1 + isopropyl radical (C[CH]C)", "enthalpy_of_homolysis_kcal_per_mol": 99.0}
{"bond": "C-N", "radicals_formed": "Cc1c[c]nc(C(C)C)n1 + C[N]C", "enthalpy_of_homolysis_kcal_per_mol": 98.3}
{"bond": "C-H", "radicals_formed": "[CH2]c1cc(N(C)C)nc(C(C)C)n1 + hydrogen atom ([H])", "enthalpy_of_homolysis_kcal_per_mol": 92.9}
{"bond": "C-H", "radicals_formed": "[CH2]N(C)c1cc(C)nc(C(C)C)n1 + hydrogen atom ([H])", "enthalpy_of_homolysis_kcal_per_mol": 91.1}
{"bond": "C-H", "radicals_formed": "C[C](C)c1nc(C)cc(N(C)C)n1 + hydrogen atom ([H])", "enthalpy_of_homolysis_kcal_per_mol": 87.1}
{"bond": "C-C", "radicals_formed": "C[CH]c1nc(C)cc(N(C)C)n1 + methyl radical ([CH3])", "enthalpy_of_homolysis_kcal_per_mol": 78.9}

Cc1cc(N)c(NO)c(B(O)O)c1C(=O)O:

{"bond": "C-B", "radicals_formed": "Cc1cc(N)c(NO)[c]c1C(=O)O + O[B]O", "enthalpy_of_homolysis_kcal_per_mol": 116.9}
{"bond": "O-H", "radicals_formed": "Cc1cc(N)c(NO)c(B([O])O)c1C(=O)O + hydrogen atom ([H])", "enthalpy_of_homolysis_kcal_per_mol": 114.2}
{"bond": "C-H", "radicals_formed": "Cc1[c]c(N)c(NO)c(B(O)O)c1C(=O)O + hydrogen atom ([H])", "enthalpy_of_homolysis_kcal_per_mol": 113.6}
{"bond": "C-N", "radicals_formed": "Cc1c[c]c(NO)c(B(O)O)c1C(=O)O + amino radical ([NH2])", "enthalpy_of_homolysis_kcal_per_mol": 108.9}
{"bond": "O-H", "radicals_formed": "Cc1cc(N)c(NO)c(B(O)O)c1C([O])=O + hydrogen atom ([H])", "enthalpy_of_homolysis_kcal_per_mol": 107.3}
{"bond": "C-O", "radicals_formed": "Cc1cc(N)c(NO)c(B(O)O)c1[C]=O + hydroxyl radical ([OH])", "enthalpy_of_homolysis_kcal_per_mol": 103.8}
{"bond": "C-C", "radicals_formed": "methyl radical ([CH3]) + Nc1c[c]c(C(=O)O)c(B(O)O)c1NO", "enthalpy_of_homolysis_kcal_per_mol": 103.7}
{"bond": "C-C", "radicals_formed": "Cc1[c]c(B(O)O)c(NO)c(N)c1 + O=[C]O", "enthalpy_of_homolysis_kcal_per_mol": 103.3}
{"bond": "N-H", "radicals_formed": "Cc1cc([NH])c(NO)c(B(O)O)c1C(=O)O + hydrogen atom ([H])", "enthalpy_of_homolysis_kcal_per_mol": 94.9}
{"bond": "C-H", "radicals_formed": "[CH2]c1cc(N)c(NO)c(B(O)O)c1C(=O)O + hydrogen atom ([H])", "enthalpy_of_homolysis_kcal_per_mol": 90.8}
{"bond": "C-N", "radicals_formed": "Cc1cc(N)[c]c(B(O)O)c1C(=O)O + [NH]O", "enthalpy_of_homolysis_kcal_per_mol": 85.0}
{"bond": "N-H", "radicals_formed": "Cc1cc(N)c([N]O)c(B(O)O)c1C(=O)O + hydrogen atom ([H])", "enthalpy_of_homolysis_kcal_per_mol": 76.3}
{"bond": "O-H", "radicals_formed": "Cc1cc(N)c(N[O])c(B(O)O)c1C(=O)O + hydrogen atom ([H])", "enthalpy_of_homolysis_kcal_per_mol": 70.3}
{"bond": "N-O", "radicals_formed": "Cc1cc(N)c([NH])c(B(O)O)c1C(=O)O + hydroxyl radical ([OH])", "enthalpy_of_homolysis_kcal_per_mol": 45.2}

Cc1cc(N)cc(NO)c1:

{"bond": "C-H", "radicals_formed": "Cc1cc(N)[c]c(NO)c1 + hydrogen atom ([H])", "enthalpy_of_homolysis_kcal_per_mol": 114.6}
{"bond": "C-H", "radicals_formed": "Cc1[c]c(NO)cc(N)c1 + hydrogen atom ([H])", "enthalpy_of_homolysis_kcal_per_mol": 114.2}
{"bond": "C-H", "radicals_formed": "Cc1[c]c(N)cc(NO)c1 + hydrogen atom ([H])", "enthalpy_of_homolysis_kcal_per_mol": 114.0}
{"bond": "C-N", "radicals_formed": "Cc1c[c]cc(NO)c1 + amino radical ([NH2])", "enthalpy_of_homolysis_kcal_per_mol": 104.1}
{"bond": "C-C", "radicals_formed": "methyl radical ([CH3]) + Nc1c[c]cc(NO)c1", "enthalpy_of_homolysis_kcal_per_mol": 103.1}
{"bond": "N-H", "radicals_formed": "Cc1cc([NH])cc(NO)c1 + hydrogen atom ([H])", "enthalpy_of_homolysis_kcal_per_mol": 90.9}
{"bond": "C-H", "radicals_formed": "[CH2]c1cc(N)cc(NO)c1 + hydrogen atom ([H])", "enthalpy_of_homolysis_kcal_per_mol": 89.9}
{"bond": "C-N", "radicals_formed": "Cc1c[c]cc(N)c1 + [NH]O", "enthalpy_of_homolysis_kcal_per_mol": 84.4}
{"bond": "N-H", "radicals_formed": "Cc1cc(N)cc([N]O)c1 + hydrogen atom ([H])", "enthalpy_of_homolysis_kcal_per_mol": 73.9}
{"bond": "O-H", "radicals_formed": "Cc1cc(N)cc(N[O])c1 + hydrogen atom ([H])", "enthalpy_of_homolysis_kcal_per_mol": 70.6}
{"bond": "N-O", "radicals_formed": "Cc1cc([NH])cc(N)c1 + hydroxyl radical ([OH])", "enthalpy_of_homolysis_kcal_per_mol": 49.7}